# Isomers (computed, gas phase, 298.15 K)

## C4H11O3P (±0.016 eV)

isomer	relative enthalpy (eV)
CC(C)CP(=O)(O)O	0.000
CC[C@H](C)P(=O)(O)O	0.071
CCCCP(=O)(O)O	0.077
CCP(=O)(OC)OC	1.121
CCOP(OC)OC	2.527
CP(C)C(O)(O)CO	3.581

## C13H11NO (±0.03 eV)

isomer	relative enthalpy (eV)
NC(=O)c1ccc(-c2ccccc2)cc1	0.000
C=Cc1ccc2cccc(C(N)=O)c2c1	0.404
C=Cc1cccc2ccc(C(N)=O)cc12	0.405
Nc1ccc(-c2ccc(C=O)cc2)cc1	0.655
CC(=O)c1ccc(-c2ccncc2)cc1	0.746
C=Cc1ccc2ccc(C(C)=O)nc2c1	0.957
C=Cc1ccc2ccc(C(C)=O)cc2n1	0.959
Cc1ccc(-c2ccc(CC#N)o2)cc1	1.367
O=Cc1ccc2ccc(C3CC3)nc2c1	1.442
O=Cc1ccc2ccc(C3CC3)cc2n1	1.578
c1cc(-c2ccncc2)cc([C@H]2CO2)c1	2.036
C#Cc1ccc(-c2ccc(OC)cc2)[nH]1	2.919

## C9H15NO3 (±0.01 eV)

isomer	relative enthalpy (eV)
CC(C)(C)[C@H]1C(=O)N[C@@H]1CC(=O)O	0.000
CC(C)(C)[C@H]1C(=O)N[C@H]1CC(=O)O	0.184